**Computed geometry and vibrations (isolated molecules, Å, at the energy minimum)**

C#C[C@@]12[C@H](CN)C[C@@H]1CC[C@@H]2C(=O)c1ccc(NN)nc1, C16H20N4O:

Harmonic vibrations (cm^-1): 23, 32, 48, 69, 101, 109, 124, 131, 149, 155, 170, 202, 208, 244, 250, 269, 277, 284, 316, 342, 406, 413, 423, 457, 471, 504, 513, 524, 535, 544, 580, 600, 632, 643, 644, 674, 706, 744, 789, 827, 839, 843, 868, 870, 875, 895, 925, 950, 959, 973, 990, 1003, 1009, 1023, 1032, 1053, 1055, 1076, 1085, 1095, 1131, 1145, 1152, 1160, 1178, 1193, 1210, 1241, 1247, 1263, 1277, 1298, 1306, 1314, 1321, 1336, 1338, 1353, 1355, 1368, 1380, 1389, 1394, 1415, 1418, 1489, 1495, 1498, 1504, 1515, 1545, 1609, 1653, 1667, 1713, 1715, 2158, 3035, 3039, 3040, 3042, 3055, 3072, 3093, 3105, 3112, 3119, 3125, 3187, 3206, 3211, 3460, 3466, 3494, 3542, 3577, 3635
Zero-point energy: 215.7 kcal/mol
Entropy at 298.15 K (vibrations below 60 cm^-1 counted as 60): 600.1 J/(mol K)
Rotational constants (GHz): 0.602, 0.194, 0.184

41
C#C[C@@]12[C@H](CN)C[C@@H]1CC[C@@H]2C(=O)c1ccc(NN)nc1
C -0.9882 1.7206 1.9988
H -3.6127 1.2263 1.3932
H 4.1998 -1.5696 1.7068
H 0.8832 1.0867 1.4524
H -3.3306 1.5339 -1.6258
H 4.7466 -0.4838 -2.4676
H -3.7204 -0.8698 -1.6637
H -2.9705 -0.9202 1.3063
H 0.7826 -1.0454 -1.7367
C -1.4043 -0.7405 -0.1623
C 2.0935 -1.3773 1.3643
H -1.3841 2.5147 2.6373
C -0.6813 1.1880 -1.5964
C -3.1838 1.7978 0.5688
C 1.0911 -1.2210 0.3857
H -2.9160 -2.2692 0.1883
H 0.7599 2.6937 1.5956
C 3.4049 -1.4575 0.9825
H -1.3030 2.8050 0.1938
C 0.0109 1.5571 -2.5147
H -1.1791 -1.2167 -1.1203
C -1.6468 1.8695 0.6412
H -4.7553 -0.3781 -0.3214
N 5.3819 -1.1988 -2.1266
C -1.5405 0.7831 -0.4970
H 1.8037 -1.4205 2.4046
H 0.6290 1.8730 -3.3181
N 2.7760 -1.2528 -1.3387
H 5.7128 -1.2782 -0.1324
H -1.2745 0.7791 2.4642
C 1.5001 -1.1666 -0.9385
C -2.8013 -1.1892 0.2644
C -0.3240 -1.1493 0.8239
H 5.1931 -2.0161 -2.6935
N 0.4682 1.8191 2.0142
O -0.6126 -1.4259 1.9752
C -3.0928 0.9683 -0.7284
N 5.0068 -1.5111 -0.8075
C 3.7050 -1.3953 -0.3971
C -3.7235 -0.4129 -0.6718
H -3.7036 2.7502 0.4974

C[S@@](=O)/C(O)=C/C(=O)COc1ccccc1, C11H12O4S:

Harmonic vibrations (cm^-1): 19, 26, 44, 67, 103, 121, 134, 189, 222, 245, 253, 278, 296, 338, 375, 390, 419, 449, 505, 519, 557, 583, 612, 633, 671, 688, 704, 765, 800, 827, 835, 845, 899, 904, 932, 958, 979, 980, 999, 1014, 1029, 1046, 1100, 1106, 1114, 1139, 1172, 1199, 1212, 1262, 1290, 1328, 1334, 1362, 1379, 1402, 1430, 1458, 1471, 1485, 1494, 1534, 1620, 1639, 1652, 1688, 3048, 3055, 3112, 3160, 3165, 3186, 3191, 3193, 3206, 3211, 3215, 3236
Zero-point energy: 134.5 kcal/mol
Entropy at 298.15 K (vibrations below 60 cm^-1 counted as 60): 521.8 J/(mol K)
Rotational constants (GHz): 0.653, 0.317, 0.264

28
C[S@@](=O)/C(O)=C/C(=O)COc1ccccc1
H 1.0285 0.1561 -4.5731
H -3.1570 1.4030 0.4552
H 1.7182 -0.5343 -0.0168
H -0.0257 -1.1770 -4.0141
C -2.1737 1.6024 0.8574
O -0.4745 -2.9814 0.4672
C 1.0731 -1.3637 -0.2587
O 0.7190 -0.1828 2.2885
C -1.3982 0.5326 1.3060
C 0.3547 2.0895 1.8924
C -1.6986 2.9028 0.9212
H 0.1025 0.3404 -3.0530
S 2.0245 -1.0334 -2.8054
H 1.0253 -2.1165 2.7026
C -0.4274 3.1399 1.4427
O 2.7265 0.0937 -2.1617
H 1.3442 2.2535 2.2938
O 0.2536 -2.7951 -1.9797
C 0.2485 -2.0143 0.7334
C 0.6207 -0.3579 -3.7069
C 1.0005 -1.7977 -1.5364
H -0.2113 -3.1469 -1.1742
H -0.0428 4.1484 1.4961
C 0.2901 -1.5168 2.1667
C -0.1323 0.7851 1.8246
H -1.7951 -0.4692 1.2399
H -2.3062 3.7237 0.5700
H -0.6871 -1.6843 2.6222

C[S@@](=O)/C(O)=C\C(=O)COc1ccccc1, C11H12O4S:

Harmonic vibrations (cm^-1): 18, 29, 46, 81, 122, 145, 161, 178, 186, 229, 259, 278, 331, 355, 369, 377, 420, 492, 518, 533, 582, 586, 597, 613, 627, 688, 696, 707, 765, 800, 835, 837, 873, 904, 947, 962, 980, 987, 999, 1014, 1024, 1041, 1046, 1102, 1110, 1160, 1172, 1198, 1226, 1254, 1290, 1325, 1333, 1362, 1376, 1392, 1457, 1471, 1485, 1494, 1503, 1534, 1627, 1639, 1652, 1724, 3056, 3058, 3114, 3149, 3162, 3185, 3189, 3192, 3205, 3211, 3214, 3215
Zero-point energy: 134.5 kcal/mol
Entropy at 298.15 K (vibrations below 60 cm^-1 counted as 60): 517.3 J/(mol K)
Rotational constants (GHz): 0.922, 0.251, 0.241

28
C[S@@](=O)/C(O)=C\C(=O)COc1ccccc1
H -0.6415 -0.5679 -1.8230
H 1.9459 1.9458 -2.7161
C -0.7997 -1.2068 -0.9671
H 2.4275 -1.4522 0.0666
C 1.4315 2.2895 1.0889
H -2.6312 -1.9018 3.0049
O 1.8160 -0.2715 -1.5361
C -2.0536 -1.5428 -0.6023
H 1.2884 2.3699 2.1573
C 1.8000 2.0605 -1.6517
H -2.9165 -0.5768 1.8423
H -3.8889 -1.6268 -0.7299
C 1.5264 1.0220 0.5133
C 1.7242 -1.4495 -0.7669
H 1.9856 -2.2637 -1.4423
C 0.3293 -1.7265 -0.2250
C -2.2861 -1.4275 2.0895
C 1.5180 3.4338 0.3117
O 0.2122 -2.4055 0.7897
O -3.9861 -2.7107 0.5573
H 1.7740 4.1948 -1.6828
C 1.7124 0.9147 -0.8616
H 1.4425 4.4100 0.7675
C 1.7036 3.3111 -1.0646
H 1.4564 0.1484 1.1438
H -1.2382 -1.1580 2.1652
S -2.5021 -2.6549 0.7858
O -3.1500 -1.1579 -1.2142